Calculated bonds broken and formed (isolated molecules, 298.15 K, bond dissociation enthalpies in kJ/mol, ±3 kJ/mol)

CC(C)(C)C1CCC(c2ccc(Cl)cc2)C1=O + hydrogen ([H][H]) → isobutane (CC(C)C) + O=C1CCCC1c1ccc(Cl)cc1; broken C-C in CC(C)(C)C1CCC(c2ccc(Cl)cc2)C1=O 326.0, H-H in hydrogen ([H][H]) 435.4; formed C-H in isobutane (CC(C)C) 404.9, C-H in O=C1CCCC1c1ccc(Cl)cc1 384.2; ΔH 761.4 - 789.1 = -27.7 kJ/mol

CN(C)c1ccc(C=O)nc1 + chlorine (ClCl) → hydrogen chloride (Cl) + CN(C)c1cnc(C=O)c(Cl)c1; broken H-C in CN(C)c1ccc(C=O)nc1 478.4, Cl-Cl in chlorine (ClCl) 242.0; formed H-Cl in hydrogen chloride (Cl) 431.1, C-Cl in CN(C)c1cnc(C=O)c(Cl)c1 393.8; ΔH 720.4 - 824.9 = -104.5 kJ/mol